Enthalpies of isomers (calculated, isolated molecules, 298.15 K, from a machine-learned potential, ±0.2 kcal/mol)

C7H9NO3:

isomer: enthalpy above the lowest of these (kcal/mol)
- C=CC[C@@H]1C(=O)NC(=O)[C@H]1O: 0.0
- C=CC[C@@H]1C(=O)NC(=O)[C@@H]1O: 1.0

C10H21N3O3Si:

- C[Si](C)(C)N1C[C@@H](O)[C@H]2NCN[C@@H]2[C@H]1C(=O)O: 7.0
- C[Si](C)(C)N1C[C@@H](O)[C@@H]2NCN[C@@H]2[C@@H]1C(=O)O: 0.0
- C[Si](C)(C)N1C[C@@H](O)[C@H]2NCN[C@H]2[C@@H]1C(=O)O: 1.4
- C[Si](C)(C)N1C[C@@H](O)[C@@H]2NCN[C@@H]2[C@H]1C(=O)O: 0.9

C21H36N2O:

- C[C@@H]1CC[C@@H]2CC[C@H](C(=O)N[C@@H]3CC[C@@H]4CC[C@H]4NC3)CCC[C@H]21: 1.1
- C[C@@H]1CC[C@H]2CC[C@@H](C(=O)N[C@@H]3CC[C@@H]4CC[C@@H]4NC3)CCC[C@H]21: 0.0
- C[C@@H]1CC[C@H]2CC[C@@H](C(=O)N[C@@H]3CC[C@H]4CC[C@H]4NC3)CCC[C@@H]21: 0.5
- C[C@@H]1CC[C@@H]2CC[C@H](C(=O)N[C@@H]3CC[C@H]4CC[C@H]4NC3)CCC[C@H]21: 0.7

C8H12NO2PS:

- CP(C)[C@@]1(C(=O)O)CCS[C@H]1C#N: 0.0
- CP(C)[C@@]1(C(=O)O)CCS[C@@H]1C#N: 1.3